## Conformers (calculated, gas phase, atoms numbered as in the SMILES, hydrogens last, machine-learned potential, ±0.4 kJ/mol)

### Cn1ncc([C@H](O)S(C)(=O)=O)n1

conformer: shape | energy above the lowest (kJ/mol)
1: C4-C5-C6-O7 -171°; C5-C6-O7-H18 -29°; C5-C6-S8-C9 178°; hydrogen bond O7-H···N12 2.19 Å | 0.00
2: C4-C5-C6-O7 -146°; C5-C6-O7-H18 -173°; C5-C6-S8-C9 54°; hydrogen bond O7-H···O10 2.29 Å | 4.48
3: C4-C5-C6-O7 -143°; C5-C6-O7-H18 -172°; C5-C6-S8-C9 55°; hydrogen bond O7-H···O11 2.30 Å | 4.65
4: C4-C5-C6-O7 67°; C5-C6-O7-H18 -60°; C5-C6-S8-C9 -173° | 4.98
5: C4-C5-C6-O7 -175°; C5-C6-O7-H18 -7°; C5-C6-S8-C9 65°; hydrogen bond O7-H···N12 2.07 Å | 6.28

### CC(=O)OCOC(=O)C(N)N

1: C1-C2-O4-C5 176°; C2-O4-C5-O6 -76°; O4-C5-O6-C7 -79°; C5-O6-C7-O8 -7°; O6-C7-C9-N10 -177° | 0.00
2: C1-C2-O4-C5 -179°; C2-O4-C5-O6 81°; O4-C5-O6-C7 83°; C5-O6-C7-O8 3°; O6-C7-C9-N10 -157° | 3.90
3: C1-C2-O4-C5 180°; C2-O4-C5-O6 -78°; O4-C5-O6-C7 172°; C5-O6-C7-O8 5°; O6-C7-C9-N10 -49° | 5.54
4: C1-C2-O4-C5 177°; C2-O4-C5-O6 -173°; O4-C5-O6-C7 81°; C5-O6-C7-O8 1°; O6-C7-C9-N10 147° | 6.13
5: C1-C2-O4-C5 -176°; C2-O4-C5-O6 174°; O4-C5-O6-C7 -80°; C5-O6-C7-O8 -3°; O6-C7-C9-N10 -179° | 6.41

### O=C(CS)C1CC1

1: O1-C2-C3-S4 -110°; C2-C3-S4-H10 61°; O1-C2-C5-C6 -36° | 0.00
2: O1-C2-C3-S4 0°; C2-C3-S4-H10 -1°; O1-C2-C5-C6 -33° | 0.21
3: O1-C2-C3-S4 -107°; C2-C3-S4-H10 -71°; O1-C2-C5-C6 -29° | 5.12
4: O1-C2-C3-S4 -120°; C2-C3-S4-H10 -169°; O1-C2-C5-C6 37° | 8.73